**Isomers of C14H30N2OSSi, computed (gas phase, 298.15 K, ±0.3 kcal/mol)**

isomer                                                          relative enthalpy (kcal/mol)
CC(C)[C@@H]1[C@@H]2C[C@@H](O)S[C@@H]2N([Si](C)(C)C)[C@H]1N(C)C  0.0
CC(C)[C@@H]1[C@@H]2C[C@H](O)S[C@@H]2N([Si](C)(C)C)[C@@H]1N(C)C  2.8
CC(C)[C@@H]1[C@H]2C[C@@H](O)S[C@@H]2N([Si](C)(C)C)[C@@H]1N(C)C  10.0
CC(C)[C@@H]1[C@@H]2C[C@@H](O)S[C@H]2N([Si](C)(C)C)[C@@H]1N(C)C  16.6